**Conformers (computed, gas phase, atoms numbered as in the SMILES, hydrogens last, machine-learned potential, ±0.004 eV)**

CCCC(=O)c1cccc(-c2ccccc2)c1

conformer: shape, relative energy (eV)
- 1: C1-C2-C3-C4 180°; C2-C3-C4-O5 1°; C3-C4-C6-C7 177°; C9-C10-C11-C12 141°, 0.000
- 2: C1-C2-C3-C4 180°; C2-C3-C4-O5 4°; C3-C4-C6-C7 -1°; C9-C10-C11-C12 39°, 0.001
- 3: C1-C2-C3-C4 -72°; C2-C3-C4-O5 -8°; C3-C4-C6-C7 3°; C9-C10-C11-C12 38°, 0.004
- 4: C1-C2-C3-C4 -72°; C2-C3-C4-O5 -10°; C3-C4-C6-C7 5°; C9-C10-C11-C12 142°, 0.004
- 5: C1-C2-C3-C4 73°; C2-C3-C4-O5 5°; C3-C4-C6-C7 -179°; C9-C10-C11-C12 40°, 0.005

OCC1C=CC=CC=C1

- 1: H10-O1-C2-C3 65°; O1-C2-C3-C4 -180°, 0.000
- 2: H10-O1-C2-C3 -180°; O1-C2-C3-C4 -61°, 0.002
- 3: H10-O1-C2-C3 -60°; O1-C2-C3-C4 -178°, 0.003
- 4: H10-O1-C2-C3 -167°; O1-C2-C3-C4 63°, 0.061
- 5: H10-O1-C2-C3 -51°; O1-C2-C3-C4 67°, 0.104

C=C[C@H](OC/C=C/B(O)O)C(C)C

- 1: C1-C2-C3-O4 -116°; C2-C3-O4-C5 72°; C3-O4-C5-C6 70°; O4-C5-C6-C7 -129°; C6-C7-B8-O9 180°, 0.000
- 2: C1-C2-C3-O4 -117°; C2-C3-O4-C5 71°; C3-O4-C5-C6 68°; O4-C5-C6-C7 -129°; C6-C7-B8-O9 180°, 0.000
- 3: C1-C2-C3-O4 -118°; C2-C3-O4-C5 72°; C3-O4-C5-C6 -178°; O4-C5-C6-C7 -131°; C6-C7-B8-O9 -3°, 0.029

C=C[C@H](OC/C=C\B(O)O)C(C)C

- 1: C1-C2-C3-O4 -118°; C2-C3-O4-C5 73°; C3-O4-C5-C6 73°; O4-C5-C6-C7 64°; C6-C7-B8-O9 -23°; hydrogen bond O9-H···O4 1.82 Å, 0.000
- 2: C1-C2-C3-O4 -118°; C2-C3-O4-C5 72°; C3-O4-C5-C6 72°; O4-C5-C6-C7 65°; C6-C7-B8-O9 -25°; hydrogen bond O9-H···O4 1.83 Å, 0.106
- 3: C1-C2-C3-O4 -122°; C2-C3-O4-C5 74°; C3-O4-C5-C6 74°; O4-C5-C6-C7 -138°; C6-C7-B8-O9 -7°, 0.158

O=CCC(=O)SCc1ccc([N+](=O)[O-])cc1

- 1: O1-C2-C3-C4 -138°; C2-C3-C4-O5 -54°; C3-C4-S6-C7 178°; C4-S6-C7-C8 -84°; S6-C7-C8-C9 -79°, 0.000
- 2: O1-C2-C3-C4 139°; C2-C3-C4-O5 53°; C3-C4-S6-C7 -177°; C4-S6-C7-C8 82°; S6-C7-C8-C9 -104°, 0.001
- 3: O1-C2-C3-C4 -2°; C2-C3-C4-O5 -84°; C3-C4-S6-C7 -178°; C4-S6-C7-C8 -86°; S6-C7-C8-C9 -79°, 0.041
- 4: O1-C2-C3-C4 -137°; C2-C3-C4-O5 -57°; C3-C4-S6-C7 -179°; C4-S6-C7-C8 180°; S6-C7-C8-C9 -92°, 0.053

N#CCC(=O)C(=O)CO

- 1: C2-C3-C4-O5 -1°; C3-C4-C6-O7 0°; C4-C6-C8-O9 -180°; C6-C8-O9-H14 -1°; hydrogen bond O9-H···O7 2.09 Å, 0.000
- 2: C2-C3-C4-O5 113°; C3-C4-C6-O7 -13°; C4-C6-C8-O9 177°; C6-C8-O9-H14 6°; hydrogen bond O9-H···O7 2.10 Å, 0.023
- 3: C2-C3-C4-O5 1°; C3-C4-C6-O7 -14°; C4-C6-C8-O9 -48°; C6-C8-O9-H14 72°; hydrogen bond O9-H···O5 2.22 Å, 0.075
- 4: C2-C3-C4-O5 -103°; C3-C4-C6-O7 0°; C4-C6-C8-O9 -55°; C6-C8-O9-H14 71°; hydrogen bond O9-H···O5 2.20 Å, 0.120